Calculated conformers (gas phase, atoms numbered as in the SMILES, hydrogens last, machine-learned potential, ±0.004 eV):

**C[S@@](=O)NC(=O)NF**

conformer	shape	energy above the lowest (eV)
1	C1-S2-N4-C5 130°; S2-N4-C5-O6 146°; N4-C5-N7-F8 -36°	0.000
2	C1-S2-N4-C5 -173°; S2-N4-C5-O6 179°; N4-C5-N7-F8 177°	0.023
3	C1-S2-N4-C5 157°; S2-N4-C5-O6 153°; N4-C5-N7-F8 166°	0.067
4	C1-S2-N4-C5 61°; S2-N4-C5-O6 -170°; N4-C5-N7-F8 32°	0.076
5	C1-S2-N4-C5 84°; S2-N4-C5-O6 -22°; N4-C5-N7-F8 167°	0.088

**C=CC/C=C\c1ccccc1**

conformer	shape	energy above the lowest (eV)
1	C1-C2-C3-C4 10°; C2-C3-C4-C5 -105°; C4-C5-C6-C7 39°	0.000
2	C1-C2-C3-C4 -129°; C2-C3-C4-C5 110°; C4-C5-C6-C7 140°	0.032
3	C1-C2-C3-C4 115°; C2-C3-C4-C5 132°; C4-C5-C6-C7 41°	0.041

**N[C@@](O)(CC=O)c1ccncc1**

conformer	shape	energy above the lowest (eV)
1	H13-N1-C2-O3 60°; N1-C2-O3-H15 61°; N1-C2-C4-C5 -65°; C2-C4-C5-O6 -7°; N1-C2-C7-C8 -41°; hydrogen bond O3-H···O6 2.12 Å	0.000
2	H13-N1-C2-O3 -50°; N1-C2-O3-H15 168°; N1-C2-C4-C5 -174°; C2-C4-C5-O6 18°; N1-C2-C7-C8 131°; hydrogen bond O3-H···O6 1.95 Å	0.049
3	H13-N1-C2-O3 171°; N1-C2-O3-H15 66°; N1-C2-C4-C5 -63°; C2-C4-C5-O6 -27°; N1-C2-C7-C8 121°; hydrogen bond O3-H···O6 1.92 Å	0.154
4	H13-N1-C2-O3 -50°; N1-C2-O3-H15 -63°; N1-C2-C4-C5 -180°; C2-C4-C5-O6 -131°; N1-C2-C7-C8 145°	0.164
5	H13-N1-C2-O3 50°; N1-C2-O3-H15 65°; N1-C2-C4-C5 52°; C2-C4-C5-O6 -127°; N1-C2-C7-C8 159°	0.180

**C#CCCCCCCO**

conformer	shape	energy above the lowest (eV)
1	C2-C3-C4-C5 -64°; C3-C4-C5-C6 180°; C4-C5-C6-C7 178°; C5-C6-C7-C8 -179°; C6-C7-C8-O9 177°	0.000
2	C2-C3-C4-C5 64°; C3-C4-C5-C6 -180°; C4-C5-C6-C7 -178°; C5-C6-C7-C8 179°; C6-C7-C8-O9 -179°	0.001
3	C2-C3-C4-C5 180°; C3-C4-C5-C6 180°; C4-C5-C6-C7 -180°; C5-C6-C7-C8 -180°; C6-C7-C8-O9 180°	0.004
4	C2-C3-C4-C5 180°; C3-C4-C5-C6 180°; C4-C5-C6-C7 180°; C5-C6-C7-C8 180°; C6-C7-C8-O9 -178°	0.008
5	C2-C3-C4-C5 -176°; C3-C4-C5-C6 -65°; C4-C5-C6-C7 -176°; C5-C6-C7-C8 -180°; C6-C7-C8-O9 63°	0.015

**N#CC[C@@H]1C[C@@H]2CCC[C@H]1C2**

conformer	shape	energy above the lowest (eV)
1	C2-C3-C4-C5 -179°; C5 on C6 axial; C4 on C10 axial	0.000
2	C2-C3-C4-C5 51°	0.098
3	C2-C3-C4-C5 176°	0.249
4	C2-C3-C4-C5 -64°	0.266
5	C2-C3-C4-C5 45°	0.293

**OC[C@@H](CC[C@@H]1CCCC[C@@H]2C[C@@H]12)c1cccnc1**

conformer	shape	energy above the lowest (eV)
1	H20-O1-C2-C3 -68°; O1-C2-C3-C4 66°; C2-C3-C4-C5 -177°; C3-C4-C5-C6 62°; C4-C5-C6-C7 179°	0.000
2	H20-O1-C2-C3 58°; O1-C2-C3-C4 175°; C2-C3-C4-C5 -174°; C3-C4-C5-C6 -177°; C4-C5-C6-C7 -70°	0.012
3	H20-O1-C2-C3 70°; O1-C2-C3-C4 59°; C2-C3-C4-C5 -174°; C3-C4-C5-C6 176°; C4-C5-C6-C7 -177°	0.016
4	H20-O1-C2-C3 -60°; O1-C2-C3-C4 179°; C2-C3-C4-C5 -174°; C3-C4-C5-C6 -179°; C4-C5-C6-C7 179°	0.021
5	H20-O1-C2-C3 73°; O1-C2-C3-C4 -59°; C2-C3-C4-C5 -175°; C3-C4-C5-C6 60°; C4-C5-C6-C7 177°	0.041